## Computed acidities (isolated molecules, 298.15 K, from a machine-learned potential, ±2 kJ/mol)

### C#CCC(C)(C)c1ccccc1

ion formed	atom	deprotonation enthalpy (kJ/mol)
[C-]#CCC(C)(C)c1ccccc1	C	1575.3

### C=CC(C)(C)CC#N

ion formed	atom	deprotonation enthalpy (kJ/mol)
C=CC(C)(C)[CH-]C#N	C	1552.0